## Conformers, calculated (isolated molecules, atoms numbered as in the SMILES, hydrogens last, machine-learned potential, ±0.1 kcal/mol)

### O=C(CB(O)O)C(=O)CC1CCC1

conformer: shape | ΔE (kcal/mol)
1: O1-C2-C3-B4 103°; C2-C3-B4-O5 -123°; C3-B4-O5-H16 -178°; C3-B4-O6-H17 -1°; O1-C2-C7-O8 -157°; hydrogen bond O6-H···O8 1.88 Å | 0.00
2: O1-C2-C3-B4 106°; C2-C3-B4-O5 62°; C3-B4-O5-H16 -1°; C3-B4-O6-H17 -179°; O1-C2-C7-O8 -168°; hydrogen bond O5-H···O8 1.91 Å | 0.90
3: O1-C2-C3-B4 109°; C2-C3-B4-O5 64°; C3-B4-O5-H16 -1°; C3-B4-O6-H17 -179°; O1-C2-C7-O8 -175°; hydrogen bond O5-H···O8 1.93 Å | 1.99

### C[C@@H](CC=O)CCc1ccccc1

1: C1-C2-C3-C4 -170°; C2-C3-C4-O5 -123°; C1-C2-C6-C7 66°; C2-C6-C7-C8 61°; C6-C7-C8-C9 69° | 0.00
2: C1-C2-C3-C4 -164°; C2-C3-C4-O5 6°; C1-C2-C6-C7 68°; C2-C6-C7-C8 178°; C6-C7-C8-C9 93° | 0.02
3: C1-C2-C3-C4 -69°; C2-C3-C4-O5 -6°; C1-C2-C6-C7 64°; C2-C6-C7-C8 62°; C6-C7-C8-C9 75° | 0.07
4: C1-C2-C3-C4 -180°; C2-C3-C4-O5 -116°; C1-C2-C6-C7 -66°; C2-C6-C7-C8 -179°; C6-C7-C8-C9 -88° | 0.58
5: C1-C2-C3-C4 -66°; C2-C3-C4-O5 122°; C1-C2-C6-C7 61°; C2-C6-C7-C8 174°; C6-C7-C8-C9 86° | 0.67

### CC(C)C/C=C/P(=O)(O)O

1: C1-C2-C4-C5 -65°; C2-C4-C5-C6 120°; C5-C6-P7-O8 0°; C6-P7-O9-H22 106°; C6-P7-O10-H23 -177° | 0.00
2: C1-C2-C4-C5 -176°; C2-C4-C5-C6 112°; C5-C6-P7-O8 0°; C6-P7-O9-H22 105°; C6-P7-O10-H23 -177° | 0.46
3: C1-C2-C4-C5 60°; C2-C4-C5-C6 117°; C5-C6-P7-O8 1°; C6-P7-O9-H22 177°; C6-P7-O10-H23 -106° | 0.76
4: C1-C2-C4-C5 -64°; C2-C4-C5-C6 118°; C5-C6-P7-O8 -120°; C6-P7-O9-H22 153°; C6-P7-O10-H23 -125° | 0.80
5: C1-C2-C4-C5 -70°; C2-C4-C5-C6 -10°; C5-C6-P7-O8 1°; C6-P7-O9-H22 177°; C6-P7-O10-H23 -106° | 0.94